# Conformers (calculated, isolated molecules, atoms numbered as in the SMILES, hydrogens last, ±0.4 kJ/mol)

## C=C[C@@H](C)S(=O)(=O)[C@@]1(O)CCCC[C@H]1N(N)C[N+](=O)[O-]

| conformer | shape | ΔE (kJ/mol) |
| --- | --- | --- |
| 1 | C1-C2-C3-C4 122°; C2-C3-S5-O6 -87°; C3-S5-C8-O9 47°; S5-C8-O9-H28 66°; C13-C14-N15-N16 -154°; S5 on C8 axial; O9 on C8 equatorial; N15 on C14 equatorial; hydrogen bond N16-H···O9 2.16 Å | 0.0 |
| 2 | C1-C2-C3-C4 117°; C2-C3-S5-O6 36°; C3-S5-C8-O9 34°; S5-C8-O9-H28 -78°; C13-C14-N15-N16 32°; S5 on C8 axial; O9 on C8 equatorial; N15 on C14 equatorial; hydrogen bond O9-H···O19 1.91 Å; hydrogen bond N16-H···O6 2.19 Å | 1.0 |
| 3 | C1-C2-C3-C4 134°; C2-C3-S5-O6 65°; C3-S5-C8-O9 -41°; S5-C8-O9-H28 -69°; C13-C14-N15-N16 -162°; S5 on C8 equatorial; O9 on C8 axial; N15 on C14 axial; hydrogen bond N16-H···O6 2.07 Å | 11.3 |
| 4 | C1-C2-C3-C4 -11°; C2-C3-S5-O6 59°; C3-S5-C8-O9 -37°; S5-C8-O9-H28 -71°; C13-C14-N15-N16 -163°; S5 on C8 equatorial; O9 on C8 axial; N15 on C14 axial; hydrogen bond N16-H···O7 2.10 Å | 12.2 |
| 5 | C1-C2-C3-C4 110°; C2-C3-S5-O6 -92°; C3-S5-C8-O9 28°; S5-C8-O9-H28 -87°; C13-C14-N15-N16 -88°; S5 on C8 axial; O9 on C8 equatorial; N15 on C14 equatorial | 15.4 |

## C=C[C@@H](C)S(=O)(=O)[C@]1(O)CCCC[C@H]1N(N)C[N+](=O)[O-]

| conformer | shape | ΔE (kJ/mol) |
| --- | --- | --- |
| 1 | C1-C2-C3-C4 130°; C2-C3-S5-O6 -61°; C3-S5-C8-O9 69°; S5-C8-O9-H28 66°; C13-C14-N15-N16 -139°; hydrogen bond O9-H···O19 1.86 Å; hydrogen bond N16-H···O6 2.07 Å | 0.0 |
| 2 | C1-C2-C3-C4 -12°; C2-C3-S5-O6 -63°; C3-S5-C8-O9 30°; S5-C8-O9-H28 117°; C13-C14-N15-N16 45° | 4.0 |
| 3 | C1-C2-C3-C4 141°; C2-C3-S5-O6 -173°; C3-S5-C8-O9 -170°; S5-C8-O9-H28 -63°; C13-C14-N15-N16 -74°; S5 on C8 equatorial; O9 on C8 axial; N15 on C14 equatorial; hydrogen bond N16-H···O20 2.18 Å | 6.4 |
| 4 | C1-C2-C3-C4 102°; C2-C3-S5-O6 -35°; C3-S5-C8-O9 -56°; S5-C8-O9-H28 -57°; C13-C14-N15-N16 -158° | 11.6 |

## CP(C)(=O)c1cccc(C(=O)O)c1

| conformer | shape | ΔE (kJ/mol) |
| --- | --- | --- |
| 1 | C1-P2-C5-C6 125°; C8-C9-C10-O11 180°; C9-C10-O12-H23 180° | 0.0 |
| 2 | C1-P2-C5-C6 124°; C8-C9-C10-O11 0°; C9-C10-O12-H23 180° | 1.0 |
| 3 | C1-P2-C5-C6 55°; C8-C9-C10-O11 -1°; C9-C10-O12-H23 180° | 3.5 |
| 4 | C1-P2-C5-C6 55°; C8-C9-C10-O11 180°; C9-C10-O12-H23 180° | 6.1 |
| 5 | C1-P2-C5-C6 53°; C8-C9-C10-O11 9°; C9-C10-O12-H23 2° | 24.0 |

## c1ccc(-c2cccnc2-c2ccco2)cc1

| conformer | shape | ΔE (kJ/mol) |
| --- | --- | --- |
| 1 | C3-C4-C5-C6 54°; N9-C10-C11-C12 25° | 0.0 |
| 2 | C3-C4-C5-C6 118°; N9-C10-C11-C12 150° | 3.1 |
| 3 | C3-C4-C5-C6 -111°; N9-C10-C11-C12 -158° | 3.2 |

## C[S@@](=O)[C@@H](O)CCCO

| conformer | shape | ΔE (kJ/mol) |
| --- | --- | --- |
| 1 | C1-S2-C4-O5 -71°; S2-C4-O5-H14 -36°; S2-C4-C6-C7 161°; C4-C6-C7-C8 66°; C6-C7-C8-O9 -76°; hydrogen bond O5-H···O3 1.98 Å; hydrogen bond O9-H···O5 1.91 Å | 0.0 |
| 2 | C1-S2-C4-O5 67°; S2-C4-O5-H14 79°; S2-C4-C6-C7 -58°; C4-C6-C7-C8 -77°; C6-C7-C8-O9 74°; hydrogen bond O5-H···O9 1.76 Å | 5.3 |
| 3 | C1-S2-C4-O5 -69°; S2-C4-O5-H14 -38°; S2-C4-C6-C7 178°; C4-C6-C7-C8 -56°; C6-C7-C8-O9 -54°; hydrogen bond O5-H···O3 2.05 Å | 6.0 |
| 4 | C1-S2-C4-O5 -69°; S2-C4-O5-H14 -38°; S2-C4-C6-C7 171°; C4-C6-C7-C8 -178°; C6-C7-C8-O9 61°; hydrogen bond O5-H···O3 2.05 Å | 6.8 |
| 5 | C1-S2-C4-O5 -68°; S2-C4-O5-H14 -37°; S2-C4-C6-C7 81°; C4-C6-C7-C8 -60°; C6-C7-C8-O9 -53°; hydrogen bond O5-H···O3 2.00 Å | 7.6 |

## C[S@@](=O)[C@H](O)CCCO

| conformer | shape | ΔE (kJ/mol) |
| --- | --- | --- |
| 1 | C1-S2-C4-O5 -77°; S2-C4-O5-H14 -28°; S2-C4-C6-C7 -165°; C4-C6-C7-C8 -51°; C6-C7-C8-O9 -54°; hydrogen bond O5-H···O3 1.87 Å; hydrogen bond O9-H···O5 2.11 Å | 0.0 |
| 2 | C1-S2-C4-O5 -73°; S2-C4-O5-H14 -34°; S2-C4-C6-C7 179°; C4-C6-C7-C8 -177°; C6-C7-C8-O9 61°; hydrogen bond O5-H···O3 1.97 Å | 3.9 |
| 3 | C1-S2-C4-O5 -155°; S2-C4-O5-H14 43°; S2-C4-C6-C7 176°; C4-C6-C7-C8 56°; C6-C7-C8-O9 53°; hydrogen bond O5-H···O3 2.13 Å | 4.6 |
| 4 | C1-S2-C4-O5 -70°; S2-C4-O5-H14 -38°; S2-C4-C6-C7 -68°; C4-C6-C7-C8 -176°; C6-C7-C8-O9 180°; hydrogen bond O5-H···O3 2.02 Å | 5.5 |
| 5 | C1-S2-C4-O5 -71°; S2-C4-O5-H14 -38°; S2-C4-C6-C7 -71°; C4-C6-C7-C8 -177°; C6-C7-C8-O9 -60°; hydrogen bond O5-H···O3 2.01 Å | 5.6 |